**Conformers (computed, isolated molecules, atoms numbered as in the SMILES, hydrogens last, ±0.4 kJ/mol)**

C=CO[C@@H](/C=C\[S@](C)=O)c1ccc([N+](=O)[O-])cc1:

conformer: shape, relative energy (kJ/mol)
1: C1-C2-O3-C4 5°; C2-O3-C4-C5 79°; O3-C4-C5-C6 -142°; C5-C6-S7-C8 123°; O3-C4-C10-C11 151°, 0.0
2: C1-C2-O3-C4 163°; C2-O3-C4-C5 168°; O3-C4-C5-C6 -142°; C5-C6-S7-C8 118°; O3-C4-C10-C11 -30°, 5.9

C=CO[C@@H](/C=C/[S@@](C)=O)c1ccccc1:

1: C1-C2-O3-C4 -8°; C2-O3-C4-C5 82°; O3-C4-C5-C6 6°; C5-C6-S7-C8 -116°; O3-C4-C10-C11 131°, 0.0
2: C1-C2-O3-C4 -8°; C2-O3-C4-C5 81°; O3-C4-C5-C6 7°; C5-C6-S7-C8 -116°; O3-C4-C10-C11 139°, 0.1
3: C1-C2-O3-C4 -171°; C2-O3-C4-C5 76°; O3-C4-C5-C6 7°; C5-C6-S7-C8 -116°; O3-C4-C10-C11 -35°, 3.7
4: C1-C2-O3-C4 1°; C2-O3-C4-C5 76°; O3-C4-C5-C6 -134°; C5-C6-S7-C8 -118°; O3-C4-C10-C11 -45°, 4.3

C=CO[C@@H](/C=C\[S@](C)=O)c1ccccc1:

1: C1-C2-O3-C4 6°; C2-O3-C4-C5 80°; O3-C4-C5-C6 -138°; C5-C6-S7-C8 122°; O3-C4-C10-C11 -31°, 0.0
2: C1-C2-O3-C4 176°; C2-O3-C4-C5 171°; O3-C4-C5-C6 -140°; C5-C6-S7-C8 120°; O3-C4-C10-C11 152°, 5.6
3: C1-C2-O3-C4 176°; C2-O3-C4-C5 173°; O3-C4-C5-C6 -149°; C5-C6-S7-C8 -111°; O3-C4-C10-C11 140°, 8.2